Calculated positions (Å), relaxed molecules. Atoms in the order of the SMILES, hydrogens last

atom x y z
S1 -3.265 -1.265 -1.650
C2 -2.876 -0.105 -0.282
C3 -2.194 -0.816 0.840
C4 -1.002 -0.460 1.319
C5 -0.203 0.703 0.802
C6 1.175 0.251 0.357
C7 1.326 -0.659 -0.686
C8 2.603 -1.048 -1.063
N9 3.722 -0.600 -0.483
C10 3.568 0.272 0.513
C11 2.330 0.722 0.966
C12 -0.910 1.424 -0.308
C13 -2.103 1.070 -0.786
H14 -1.991 -1.562 -1.935
H15 -3.873 0.213 0.031
H16 -2.711 -1.671 1.255
H17 -0.557 -1.031 2.125
H18 -0.048 1.408 1.627
H19 0.461 -1.059 -1.197
H20 2.741 -1.755 -1.873
H21 4.478 0.630 0.977
H22 2.277 1.430 1.781
H23 -0.396 2.277 -0.735
H24 -2.553 1.632 -1.595

SMILES: S[C@H]1C=C[C@@H](c2ccncc2)C=C1

---

atom x y z
F1 -0.481 5.327 -1.047
C2 -0.313 3.999 -0.926
C3 -0.476 3.200 -2.042
C4 -0.308 1.827 -1.921
C5 0.038 1.281 -0.687
N6 0.172 -0.115 -0.497
C7 0.873 -0.985 -1.258
S8 1.681 -0.637 -2.662
N9 0.872 -2.272 -0.770
C10 0.410 -2.644 0.501
C11 -0.871 -2.965 0.858
C12 -0.996 -3.245 2.245
C13 0.192 -3.131 2.911
S14 1.469 -2.670 1.872
C15 0.197 2.106 0.422
C16 0.015 3.479 0.311
H17 -0.740 3.649 -2.988
H18 -0.432 1.183 -2.776
H19 -0.172 -0.471 0.382
H20 1.472 -2.892 -1.286
H21 -1.679 -3.001 0.142
H22 -1.919 -3.527 2.724
H23 0.383 -3.305 3.956
H24 0.476 1.674 1.374
H25 0.136 4.135 1.160

SMILES: Fc1ccc(NC(=S)Nc2cccs2)cc1

---

atom x y z
C1 0.126 3.306 -1.520
C2 0.445 2.518 -0.275
C3 -0.742 2.330 0.652
Cl4 -1.242 3.889 1.353
O5 0.836 1.198 -0.716
C6 1.586 0.481 0.142
O7 1.998 0.899 1.193
C8 1.779 -0.927 -0.362
C9 0.560 -1.746 -0.007
C10 -0.435 -1.990 -0.949
C11 -1.578 -2.709 -0.612
C12 -1.706 -3.170 0.684
F13 -2.805 -3.864 1.020
C14 -0.741 -2.942 1.648
C15 0.395 -2.224 1.293
H16 -0.215 4.303 -1.251
H17 -0.658 2.809 -2.089
H18 1.011 3.395 -2.147
H19 1.271 2.957 0.282
H20 -0.480 1.678 1.478
H21 -1.591 1.925 0.108
H22 1.923 -0.913 -1.440
H23 2.667 -1.329 0.119
H24 -0.320 -1.616 -1.957
H25 -2.355 -2.911 -1.333
H26 -0.883 -3.320 2.650
H27 1.157 -2.028 2.034

SMILES: C[C@@H](CCl)OC(=O)Cc1ccc(F)cc1